Calculated bond dissociation enthalpy by substituent (gas phase, 298.15 K, ±0.02 eV)

{"substituent": "trifluoromethoxy", "molecule": "N#CCCC=C=COC(F)(F)F", "product": "N#CCC[C]=C=COC(F)(F)F + [H]", "bond_dissociation_enthalpy_ev": 3.831}
{"substituent": "H", "molecule": "C=C=CCCC#N", "product": "C=C=[C]CCC#N + [H]", "bond_dissociation_enthalpy_ev": 3.872}
{"substituent": "propargyl", "molecule": "C#CCC=C=CCCC#N", "product": "C#CCC=C=[C]CCC#N + [H]", "bond_dissociation_enthalpy_ev": 3.913}
{"substituent": "4-aminophenyl", "molecule": "N#CCCC=C=Cc1ccc(N)cc1", "product": "N#CCC[C]=C=Cc1ccc(N)cc1 + [H]", "bond_dissociation_enthalpy_ev": 3.567}
{"substituent": "2-hydroxyethyl", "molecule": "N#CCCC=C=CCCO", "product": "N#CCC[C]=C=CCCO + [H]", "bond_dissociation_enthalpy_ev": 3.936}
{"substituent": "methoxycarbonyl", "molecule": "COC(=O)C=C=CCCC#N", "product": "COC(=O)C=C=[C]CCC#N + [H]", "bond_dissociation_enthalpy_ev": 3.788}
{"substituent": "ethyl", "molecule": "CCC=C=CCCC#N", "product": "CCC=C=[C]CCC#N + [H]", "bond_dissociation_enthalpy_ev": 3.865}

{"substituent": "methyl", "molecule": "C#CCc1ccc(C)cc1", "product": "C#CCc1[c]cc(C)cc1 + [H]", "bond_dissociation_enthalpy_ev": 4.888}
{"substituent": "amino", "molecule": "C#CCc1ccc(N)cc1", "product": "C#CCc1[c]cc(N)cc1 + [H]", "bond_dissociation_enthalpy_ev": 4.886}
{"substituent": "isopropenyl", "molecule": "C#CCc1ccc(C(=C)C)cc1", "product": "C#CCc1[c]cc(C(=C)C)cc1 + [H]", "bond_dissociation_enthalpy_ev": 4.891}
{"substituent": "trimethylsilyl", "molecule": "C#CCc1ccc([Si](C)(C)C)cc1", "product": "C#CCc1[c]cc([Si](C)(C)C)cc1 + [H]", "bond_dissociation_enthalpy_ev": 4.874}
{"substituent": "allyl", "molecule": "C#CCc1ccc(CC=C)cc1", "product": "C#CCc1[c]cc(CC=C)cc1 + [H]", "bond_dissociation_enthalpy_ev": 4.852}
{"substituent": "fluoro", "molecule": "C#CCc1ccc(F)cc1", "product": "C#CCc1[c]cc(F)cc1 + [H]", "bond_dissociation_enthalpy_ev": 4.908}

{"substituent": "carbamoyl", "molecule": "CC(CCc1ccccc1)C(N)=O", "product": "CC([CH]Cc1ccccc1)C(N)=O + [H]", "bond_dissociation_enthalpy_ev": 4.305}
{"substituent": "methylsulfonyl", "molecule": "CC(CCc1ccccc1)S(C)(=O)=O", "product": "CC([CH]Cc1ccccc1)S(C)(=O)=O + [H]", "bond_dissociation_enthalpy_ev": 4.223}
{"substituent": "formyl", "molecule": "CC(C=O)CCc1ccccc1", "product": "CC([CH]Cc1ccccc1)C=O + [H]", "bond_dissociation_enthalpy_ev": 4.273}
{"substituent": "cyano", "molecule": "CC(C#N)CCc1ccccc1", "product": "CC(C#N)[CH]Cc1ccccc1 + [H]", "bond_dissociation_enthalpy_ev": 4.373}
{"substituent": "benzyl", "molecule": "CC(CCc1ccccc1)Cc1ccccc1", "product": "CC([CH]Cc1ccccc1)Cc1ccccc1 + [H]", "bond_dissociation_enthalpy_ev": 4.258}
{"substituent": "nitro", "molecule": "CC(CCc1ccccc1)[N+](=O)[O-]", "product": "CC([CH]Cc1ccccc1)[N+](=O)[O-] + [H]", "bond_dissociation_enthalpy_ev": 4.331}
{"substituent": "bromo", "molecule": "CC(Br)CCc1ccccc1", "product": "CC(Br)[CH]Cc1ccccc1 + [H]", "bond_dissociation_enthalpy_ev": 4.186}
{"substituent": "chloro", "molecule": "CC(Cl)CCc1ccccc1", "product": "CC(Cl)[CH]Cc1ccccc1 + [H]", "bond_dissociation_enthalpy_ev": 4.276}
{"substituent": "vinyl", "molecule": "C=CC(C)CCc1ccccc1", "product": "C=CC(C)[CH]Cc1ccccc1 + [H]", "bond_dissociation_enthalpy_ev": 4.312}
{"substituent": "hydroxymethyl", "molecule": "CC(CO)CCc1ccccc1", "product": "CC([CH]Cc1ccccc1)CO + [H]", "bond_dissociation_enthalpy_ev": 4.252}
{"substituent": "methoxycarbonyl", "molecule": "COC(=O)C(C)CCc1ccccc1", "product": "COC(=O)C(C)[CH]Cc1ccccc1 + [H]", "bond_dissociation_enthalpy_ev": 4.309}
{"substituent": "nitroamino", "molecule": "CC(CCc1ccccc1)N[N+](=O)[O-]", "product": "CC([CH]Cc1ccccc1)N[N+](=O)[O-] + [H]", "bond_dissociation_enthalpy_ev": 4.313}
{"substituent": "acetyl", "molecule": "CC(=O)C(C)CCc1ccccc1", "product": "CC(=O)C(C)[CH]Cc1ccccc1 + [H]", "bond_dissociation_enthalpy_ev": 4.306}
{"substituent": "phenyl", "molecule": "CC(CCc1ccccc1)c1ccccc1", "product": "CC([CH]Cc1ccccc1)c1ccccc1 + [H]", "bond_dissociation_enthalpy_ev": 4.311}
{"substituent": "cyclopropyl", "molecule": "CC(CCc1ccccc1)C1CC1", "product": "CC([CH]Cc1ccccc1)C1CC1 + [H]", "bond_dissociation_enthalpy_ev": 4.294}
{"substituent": "amino", "molecule": "CC(N)CCc1ccccc1", "product": "CC(N)[CH]Cc1ccccc1 + [H]", "bond_dissociation_enthalpy_ev": 4.327}
{"substituent": "acetoxy", "molecule": "CC(=O)OC(C)CCc1ccccc1", "product": "CC(=O)OC(C)[CH]Cc1ccccc1 + [H]", "bond_dissociation_enthalpy_ev": 4.341}
{"substituent": "methylthio", "molecule": "CSC(C)CCc1ccccc1", "product": "CSC(C)[CH]Cc1ccccc1 + [H]", "bond_dissociation_enthalpy_ev": 4.259}
{"substituent": "dimethylamino", "molecule": "CC(CCc1ccccc1)N(C)C", "product": "CC([CH]Cc1ccccc1)N(C)C + [H]", "bond_dissociation_enthalpy_ev": 4.294}
{"substituent": "isopropyl", "molecule": "CC(C)C(C)CCc1ccccc1", "product": "CC(C)C(C)[CH]Cc1ccccc1 + [H]", "bond_dissociation_enthalpy_ev": 4.262}
{"substituent": "methyl", "molecule": "CC(C)CCc1ccccc1", "product": "CC(C)[CH]Cc1ccccc1 + [H]", "bond_dissociation_enthalpy_ev": 4.324}
{"substituent": "acetamido", "molecule": "CC(=O)NC(C)CCc1ccccc1", "product": "CC(=O)NC(C)[CH]Cc1ccccc1 + [H]", "bond_dissociation_enthalpy_ev": 4.304}
{"substituent": "ethynyl", "molecule": "C#CC(C)CCc1ccccc1", "product": "C#CC(C)[CH]Cc1ccccc1 + [H]", "bond_dissociation_enthalpy_ev": 4.367}
{"substituent": "methoxy", "molecule": "COC(C)CCc1ccccc1", "product": "COC(C)[CH]Cc1ccccc1 + [H]", "bond_dissociation_enthalpy_ev": 4.364}
{"substituent": "aminomethyl", "molecule": "CC(CN)CCc1ccccc1", "product": "CC([CH]Cc1ccccc1)CN + [H]", "bond_dissociation_enthalpy_ev": 4.293}
{"substituent": "trifluoromethyl", "molecule": "CC(CCc1ccccc1)C(F)(F)F", "product": "CC([CH]Cc1ccccc1)C(F)(F)F + [H]", "bond_dissociation_enthalpy_ev": 4.329}
{"substituent": "tert-butyl", "molecule": "CC(CCc1ccccc1)C(C)(C)C", "product": "CC([CH]Cc1ccccc1)C(C)(C)C + [H]", "bond_dissociation_enthalpy_ev": 4.252}
{"substituent": "hydroperoxy", "molecule": "CC(CCc1ccccc1)OO", "product": "CC([CH]Cc1ccccc1)OO + [H]", "bond_dissociation_enthalpy_ev": 4.284}
{"substituent": "fluoro", "molecule": "CC(F)CCc1ccccc1", "product": "CC(F)[CH]Cc1ccccc1 + [H]", "bond_dissociation_enthalpy_ev": 4.365}
{"substituent": "mercapto", "molecule": "CC(S)CCc1ccccc1", "product": "CC(S)[CH]Cc1ccccc1 + [H]", "bond_dissociation_enthalpy_ev": 4.249}
{"substituent": "hydroxy", "molecule": "CC(O)CCc1ccccc1", "product": "CC(O)[CH]Cc1ccccc1 + [H]", "bond_dissociation_enthalpy_ev": 4.345}
{"substituent": "carboxy", "molecule": "CC(CCc1ccccc1)C(=O)O", "product": "CC([CH]Cc1ccccc1)C(=O)O + [H]", "bond_dissociation_enthalpy_ev": 4.331}
{"substituent": "ethyl", "molecule": "CCC(C)CCc1ccccc1", "product": "CCC(C)[CH]Cc1ccccc1 + [H]", "bond_dissociation_enthalpy_ev": 4.271}